# Deprotonation enthalpies (calculated, gas phase, 298.15 K, machine-learned potential, ±0.4 kcal/mol)

## C#CCN=CCF

| ion formed | atom | deprotonation enthalpy (kcal/mol) |
| --- | --- | --- |
| [C-]#CCN=CCF | C | 371.1 |

## ON=CCNC1CCC1

| ion formed | atom | deprotonation enthalpy (kcal/mol) |
| --- | --- | --- |
| [O-]N=CCNC1CCC1 | O | 357.7 |
| ON=CC[N-]C1CCC1 | N | 380.0 |

## COCSCC(N)=O

| ion formed | atom | deprotonation enthalpy (kcal/mol) |
| --- | --- | --- |
| COCSCC([NH-])=O | N | 354.3 |
| COCS[CH-]C(N)=O | C | 360.5 |

## O=C(CO)C1CO1

| ion formed | atom | deprotonation enthalpy (kcal/mol) |
| --- | --- | --- |
| O=C([CH-]O)C1CO1 | C | 356.4 |
| O=C(C[O-])C1CO1 | O | 364.4 |
| O=C(CO)[C-]1CO1 | C | 368.9 |

## CNC1CCC(OC)C1

| ion formed | atom | deprotonation enthalpy (kcal/mol) |
| --- | --- | --- |
| C[N-]C1CCC(OC)C1 | N | 387.8 |

## CCCCC(C)O

| ion formed | atom | deprotonation enthalpy (kcal/mol) |
| --- | --- | --- |
| CCCCC(C)[O-] | O | 374.0 |

## N#CC(=O)C1CC1

| ion formed | atom | deprotonation enthalpy (kcal/mol) |
| --- | --- | --- |
| N#CC(=O)[C-]1CC1 | C | 357.2 |

## ONC1CCCN1

| ion formed | atom | deprotonation enthalpy (kcal/mol) |
| --- | --- | --- |
| [O-]NC1CCCN1 | O | 371.8 |
| ONC1CCC[N-]1 | N | 374.6 |
| O[N-]C1CCCN1 | N | 381.0 |

## NCC=CC(=O)CBr

| ion formed | atom | deprotonation enthalpy (kcal/mol) |
| --- | --- | --- |
| NCC=CC(=O)[CH-]Br | C | 353.0 |